# Calculated bond dissociation enthalpy by substituent (gas phase, 298.15 K, machine-learned potential, ±0.02 eV)

substituent      molecule                         product                                  bond dissociation enthalpy (eV)
isopropyl        CC(C)c1cc(-c2ccccc2)ccn1         CC(C)c1[c]c(-c2ccccc2)ccn1 + [H]         4.882
cyclopropyl      c1ccc(-c2ccnc(C3CC3)c2)cc1       [c]1c(-c2ccccc2)ccnc1C1CC1 + [H]         4.893
acetamido        CC(=O)Nc1cc(-c2ccccc2)ccn1       CC(=O)Nc1[c]c(-c2ccccc2)ccn1 + [H]       4.920
trifluoromethyl  FC(F)(F)c1cc(-c2ccccc2)ccn1      FC(F)(F)c1[c]c(-c2ccccc2)ccn1 + [H]      4.951
methoxycarbonyl  COC(=O)c1cc(-c2ccccc2)ccn1       COC(=O)c1[c]c(-c2ccccc2)ccn1 + [H]       4.969
acetyl           CC(=O)c1cc(-c2ccccc2)ccn1        CC(=O)c1[c]c(-c2ccccc2)ccn1 + [H]        4.974
hydroxy          Oc1cc(-c2ccccc2)ccn1             Oc1[c]c(-c2ccccc2)ccn1 + [H]             4.976
formyl           O=Cc1cc(-c2ccccc2)ccn1           O=Cc1[c]c(-c2ccccc2)ccn1 + [H]           4.981
nitro            O=[N+]([O-])c1cc(-c2ccccc2)ccn1  O=[N+]([O-])c1[c]c(-c2ccccc2)ccn1 + [H]  4.983
fluoro           Fc1cc(-c2ccccc2)ccn1             Fc1[c]c(-c2ccccc2)ccn1 + [H]             4.984
carbamoyl        NC(=O)c1cc(-c2ccccc2)ccn1        NC(=O)c1[c]c(-c2ccccc2)ccn1 + [H]        4.998
carboxy          O=C(O)c1cc(-c2ccccc2)ccn1        O=C(O)c1[c]c(-c2ccccc2)ccn1 + [H]        5.007

substituent      molecule        product                    bond dissociation enthalpy (eV)
bromo            FCCCCBr         [CH2]CF + [CH2]CBr         3.839
mercapto         FCCCCS          [CH2]CF + [CH2]CS          3.879
cyclopropyl      FCCCCC1CC1      [CH2]CF + [CH2]CC1CC1      3.896
aminomethyl      NCCCCCF         [CH2]CCN + [CH2]CF         3.896
methyl           CCCCCF          [CH2]CC + [CH2]CF          3.905
methoxymethyl    COCCCCCF        [CH2]CCOC + [CH2]CF        3.906
amino            NCCCCF          [CH2]CN + [CH2]CF          3.912
propargyl        C#CCCCCCF       C#CCC[CH2] + [CH2]CF       3.915
benzyl           FCCCCCc1ccccc1  [CH2]CF + [CH2]CCc1ccccc1  3.915
dimethylamino    CN(C)CCCCF      [CH2]CN(C)C + [CH2]CF      3.916
2-oxopropyl      CC(=O)CCCCCF    [CH2]CCC(C)=O + [CH2]CF    3.923
trifluoromethyl  FCCCCC(F)(F)F   [CH2]CF + [CH2]CC(F)(F)F   3.939

substituent        molecule             product                       bond dissociation enthalpy (eV)
amino              CC(=O)CCC(N)=O       CC(=O)[CH]CC(N)=O + [H]       3.961
carboxy            CC(=O)CCC(=O)C(=O)O  CC(=O)[CH]CC(=O)C(=O)O + [H]  4.027
formyl             CC(=O)CCC(=O)C=O     CC(=O)[CH]CC(=O)C=O + [H]     4.038
dimethylamino      CC(=O)CCC(=O)N(C)C   CC(=O)[CH]CC(=O)N(C)C + [H]   4.057
H                  CC(=O)CCC=O          CC(=O)[CH]CC=O + [H]          4.061
methoxy            COC(=O)CCC(C)=O      COC(=O)C[CH]C(C)=O + [H]      4.066
hydroxy            CC(=O)CCC(=O)O       CC(=O)[CH]CC(=O)O + [H]       4.067
fluoro             CC(=O)CCC(=O)F       CC(=O)[CH]CC(=O)F + [H]       4.081
2-hydroxyethyl     CC(=O)CCC(=O)CCO     CC(=O)[CH]CC(=O)CCO + [H]     4.085
chloro             CC(=O)CCC(=O)Cl      CC(=O)[CH]CC(=O)Cl + [H]      4.086
dimethylphosphino  CC(=O)CCC(=O)P(C)C   CC(=O)[CH]CC(=O)P(C)C + [H]   4.088
hydroxymethyl      CC(=O)CCC(=O)CO      CC(=O)[CH]CC(=O)CO + [H]      4.089